Enthalpies of isomers (computed, gas phase, 298.15 K)

**C8H14O3 (±0.2 kcal/mol)**

isomer	enthalpy above the lowest of these (kcal/mol)
C=C(CO)CO/C=C/CCO	2.1
C=C(CO)CO/C=C\CCO	0.0

**C9H10F3NS (±0.2 kcal/mol)**

isomer	enthalpy above the lowest of these (kcal/mol)
CN(C)/C=C/c1cc(C(F)(F)F)cs1	0.0
CN(C)/C=C\c1cc(C(F)(F)F)cs1	4.5

**C9H10S (±0.5 kcal/mol)**

isomer	enthalpy above the lowest of these (kcal/mol)
c1ccc2c(c1)CCCS2	0.0
C=C/C=C(\C)c1cccs1	27.9

**C18H19N3O2S (±0.3 kcal/mol)**

isomer	enthalpy above the lowest of these (kcal/mol)
O=C(O)N1C[C@H](S[C@H]2CCCc3nccnc32)Cc2ccccc21	0.0
O=C(O)N1C[C@H](S[C@@H]2CCCc3nccnc32)Cc2ccccc21	1.8

**C7H8N2O (±0.2 kcal/mol)**

isomer	enthalpy above the lowest of these (kcal/mol)
N#C[C@H]1CCC[C@@H](C#N)O1	1.5
N#C[C@H]1CCC[C@H](C#N)O1	0.0

**C12H16N2O5S (±0.3 kcal/mol)**

isomer	enthalpy above the lowest of these (kcal/mol)
CS(=O)(=O)[C@]12CCC[C@@]1(C(=O)Oc1cn[nH]c1)CCO2	0.0
CS(=O)(=O)[C@]12CCC[C@]1(C(=O)Oc1cn[nH]c1)CCO2	17.2

**C12H10N2O (±0.2 kcal/mol)**

isomer	enthalpy above the lowest of these (kcal/mol)
C=C[C@H]1C(=O)N[C@@H]1c1ccc(C#N)cc1	0.0
C=C[C@H]1C(=O)N[C@H]1c1ccc(C#N)cc1	0.3

**C7H9NS (±0.4 kcal/mol)**

isomer	enthalpy above the lowest of these (kcal/mol)
Cc1cc(N)cc(S)c1	0.0
CC/N=C/c1cccs1	19.4
c1ncc(C2CCC2)s1	26.8
Cc1nc(C2CC2)cs1	23.6
CCc1cc(S)ccn1	5.0
CSc1ccncc1C	10.1